Enthalpies of isomers, calculated (gas phase, 298.15 K, ±0.3 kcal/mol):

C10H16O2:

| isomer | relative enthalpy (kcal/mol) |
| --- | --- |
| C=CC[C@H](C=C)O/C=C\CCO | 0.0 |
| C=CC[C@H](C=C)O/C=C/CCO | 0.3 |

C15H32F3NOSi2:

| isomer | relative enthalpy (kcal/mol) |
| --- | --- |
| CC[C@H]1C[C@H](OC(F)(F)F)[C@@H]([Si](C)(C)CC[Si](C)(C)C)N1C | 0.0 |
| CC[C@H]1C[C@@H](OC(F)(F)F)[C@@H]([Si](C)(C)CC[Si](C)(C)C)N1C | 0.6 |
| CC[C@H]1C[C@H](OC(F)(F)F)[C@H]([Si](C)(C)CC[Si](C)(C)C)N1C | 3.3 |
| CC[C@H]1C[C@@H](OC(F)(F)F)[C@H]([Si](C)(C)CC[Si](C)(C)C)N1C | 3.5 |

C21H27F3:

| isomer | relative enthalpy (kcal/mol) |
| --- | --- |
| C=C[C@H]1CC[C@@](F)(C[C@](c2ccccc2)(C(F)F)C2CCCC2)C1 | 0.0 |
| C=C[C@H]1CC[C@](F)(C[C@@](c2ccccc2)(C(F)F)C2CCCC2)C1 | 1.0 |
| C=C[C@H]1CC[C@@](F)(C[C@@](c2ccccc2)(C(F)F)C2CCCC2)C1 | 1.4 |
| C=C[C@H]1CC[C@](F)(C[C@](c2ccccc2)(C(F)F)C2CCCC2)C1 | 1.7 |

C21H27ClN2:

| isomer | relative enthalpy (kcal/mol) |
| --- | --- |
| C[C@H]1CCCC[C@]2(Cl)CCC[C@@]2(Cc2ccc3nnccc3c2)C1 | 0.0 |
| C[C@H]1CCCC[C@@]2(Cl)CCC[C@@]2(Cc2ccc3nnccc3c2)C1 | 2.3 |
| C[C@H]1CCCC[C@]2(Cl)CCC[C@]2(Cc2ccc3nnccc3c2)C1 | 3.0 |
| C[C@H]1CCCC[C@@]2(Cl)CCC[C@]2(Cc2ccc3nnccc3c2)C1 | 3.5 |

C7H12Si:

| isomer | relative enthalpy (kcal/mol) |
| --- | --- |
| C=C(/C=C/[SiH3])C1CC1 | 0.0 |
| [SiH3]C=C=CCC1CC1 | 13.3 |
| [SiH3][C@H]1[C@H]2[C@@H](C3CC3)[C@@H]12 | 33.9 |

C6H8OS:

| isomer | relative enthalpy (kcal/mol) |
| --- | --- |
| CSC1C=COC=C1 | 0.0 |
| C[S@](=O)C1C=CC=C1 | 10.9 |
| CS[C@H]1[C@@H]2[C@@H](C=O)[C@H]12 | 32.8 |

C12H16FN3O4S2:

| isomer | relative enthalpy (kcal/mol) |
| --- | --- |
| O=C[C@]1(NS(=O)(=O)c2ccc(CCO)nc2)C[C@@H](F)SCN1 | 0.0 |
| O=C[C@]1(NS(=O)(=O)c2ccc(CCO)nc2)C[C@H](F)SCN1 | 5.6 |

C7H11NO:

| isomer | relative enthalpy (kcal/mol) |
| --- | --- |
| C=CC/N=C/CC(C)=O | 0.0 |
| C=CC/N=C\CC(C)=O | 2.8 |